# Molecules in contact (computed, isolated molecules, best geometry found, against the relaxed molecules far apart, ±0.1 kcal/mol)

pair: binding energy (kcal/mol), closest contact
OCC[C@@H](F)Cl with Clc1ccccc1: 5.3, H···Cl 2.45 Å
C=NCCOC with C: 1.6, O···H 2.55 Å
CO[C@@](C)(N)O with C: 0.8, H···H 2.26 Å
N[C@@H]1CNC1=O with C1CCOC1: 7.7, H···O 1.91 Å

24
OCC[C@@H](F)Cl and Clc1ccccc1, binding energy 5.3 kcal/mol
O -1.616 1.141 -1.427
C -2.057 0.389 -0.305
C -2.733 1.352 0.644
C -1.841 2.495 1.054
F -2.544 3.360 1.843
Cl -0.435 1.921 1.989
H -1.164 0.545 -2.030
H -2.771 -0.380 -0.607
H -1.214 -0.099 0.189
H -3.069 0.829 1.539
H -3.602 1.796 0.155
H -1.441 3.043 0.209
Cl 0.437 -1.115 -2.860
C 1.352 -1.252 -1.386
C 1.503 -0.139 -0.572
C 2.233 -0.268 0.605
C 2.802 -1.489 0.951
C 2.638 -2.592 0.120
C 1.908 -2.481 -1.058
H 1.051 0.804 -0.844
H 2.349 0.591 1.250
H 3.368 -1.581 1.867
H 3.077 -3.543 0.385
H 1.769 -3.328 -1.713

20
C=NCCOC and C, binding energy 1.6 kcal/mol
C -1.333 0.680 -2.686
N -1.689 1.187 -1.581
C -0.650 1.364 -0.584
C -0.898 0.454 0.596
O -0.675 -0.876 0.184
C -0.900 -1.787 1.234
H -2.079 0.514 -3.455
H -0.300 0.395 -2.903
H -0.688 2.396 -0.235
H 0.351 1.163 -0.984
H -1.927 0.574 0.951
H -0.214 0.714 1.413
H -0.229 -1.589 2.077
H -0.705 -2.783 0.848
H -1.933 -1.733 1.589
C 2.772 -0.136 0.707
H 3.229 0.340 -0.156
H 1.850 -0.627 0.405
H 3.461 -0.867 1.120
H 2.556 0.618 1.459

20
CO[C@@](C)(N)O and C, binding energy 0.8 kcal/mol
C 1.844 -0.060 -1.087
O 0.430 0.024 -1.041
C -0.088 1.057 -0.230
C 0.388 0.955 1.209
N 0.271 2.328 -0.784
O -1.483 0.886 -0.301
H 2.084 -0.717 -1.918
H 2.285 0.922 -1.258
H 2.249 -0.489 -0.169
H 0.168 -0.038 1.594
H 1.456 1.143 1.287
H -0.144 1.687 1.813
H -0.013 3.072 -0.162
H -0.224 2.446 -1.659
H -1.655 -0.058 -0.235
C -1.513 -2.630 0.586
H -0.748 -2.119 0.006
H -2.151 -1.906 1.090
H -2.119 -3.243 -0.074
H -1.039 -3.260 1.333